**Bond dissociation enthalpy by substituent, computed (isolated molecules, 298.15 K, from a machine-learned potential, ±0.5 kcal/mol)**

substituent: molecule; product; bond dissociation enthalpy (kcal/mol)
methyl: Cc1ccc(-c2ccco2)cc1; Cc1[c]cc(-c2ccco2)cc1 + [H]; 112.6
methoxy: COc1ccc(-c2ccco2)cc1; COc1[c]cc(-c2ccco2)cc1 + [H]; 112.6
4-aminophenyl: Nc1ccc(-c2ccc(-c3ccco3)cc2)cc1; Nc1ccc(-c2[c]cc(-c3ccco3)cc2)cc1 + [H]; 112.4
amino: Nc1ccc(-c2ccco2)cc1; Nc1[c]cc(-c2ccco2)cc1 + [H]; 113.3
trifluoromethyl: FC(F)(F)c1ccc(-c2ccco2)cc1; FC(F)(F)c1[c]cc(-c2ccco2)cc1 + [H]; 114.2

hydroxy: O=C(CO)C(O)Oc1ccccc1; O=[C]C(O)Oc1ccccc1 + [CH2]O; 85.3
carboxy: O=C(O)CC(=O)C(O)Oc1ccccc1; [CH2]C(=O)O + O=[C]C(O)Oc1ccccc1; 82.5
fluoro: O=C(CF)C(O)Oc1ccccc1; O=[C]C(O)Oc1ccccc1 + [CH2]F; 85.9
vinyl: C=CCC(=O)C(O)Oc1ccccc1; [CH2]C=C + O=[C]C(O)Oc1ccccc1; 73.4
2-furyl: O=C(Cc1ccco1)C(O)Oc1ccccc1; O=[C]C(O)Oc1ccccc1 + [CH2]c1ccco1; 73.5

H: CCC(C)N[N+](=O)[O-]; CC[C](C)N[N+](=O)[O-] + [H]; 95.8
phenyl: CC(CCc1ccccc1)N[N+](=O)[O-]; C[C](CCc1ccccc1)N[N+](=O)[O-] + [H]; 94.6
methyl: CCCC(C)N[N+](=O)[O-]; CCC[C](C)N[N+](=O)[O-] + [H]; 95.5
dimethylamino: CC(CCN(C)C)N[N+](=O)[O-]; C[C](CCN(C)C)N[N+](=O)[O-] + [H]; 94.4
mercapto: CC(CCS)N[N+](=O)[O-]; C[C](CCS)N[N+](=O)[O-] + [H]; 95.3